Distorted molecules: calculated positions (bohr), relaxed positions (bohr), forces (hartree/bohr, ±0.00018) and work on the way back, half of force times distance (hartree); atoms in the order of the SMILES, hydrogens last

# CC(=O)N[C@H]1C(=O)OC[C@H]1C#N

atom  x (bohr)  y (bohr)  z (bohr)  x0 (bohr)  y0 (bohr)  z0 (bohr)  Fx (hartree/bohr)  Fy (hartree/bohr)  Fz (hartree/bohr)  work (hartree)
C1    5.900     0.549     -1.254    5.900      0.549      -1.254     -0.0001            0.0026             -0.0003            0.0000
C2    3.522     0.554     0.297     3.522      0.554      0.297      -0.0008            -0.0017            0.0064             0.0000
O3    3.487     0.122     2.561     3.487      0.122      2.561      -0.0011            -0.0005            -0.0025            0.0000
N4    1.333     1.004     -0.982    1.333      1.004      -0.982     0.0228             -0.0112            -0.0393            0.0000
C5    -1.012    0.823     0.068     -0.991     1.100      0.374      -0.0001            0.0907             0.1157             0.0303
C6    -3.147    1.862     -1.361    -3.147     1.862      -1.361     -0.0074            -0.0183            -0.0283            0.0000
O7    -3.008    3.161     -3.201    -3.008     3.161      -3.201     -0.0017            0.0092             0.0008             0.0000
O8    -5.309    0.807     -0.522    -5.309     0.807      -0.522     -0.0032            0.0043             0.0057             0.0000
C9    -4.813    -0.770    1.636     -4.813     -0.770     1.636      -0.0009            0.0032             -0.0011            0.0000
C10   -1.981    -1.373    1.528     -1.981     -1.373     1.528      -0.0029            -0.0293            -0.0138            0.0000
C11   -1.454    -3.527    -0.122    -1.454     -3.527     -0.122     -0.0058            -0.0191            0.0037             0.0000
N12   -1.053    -5.214    -1.453    -1.053     -5.214     -1.453     0.0010             0.0018             -0.0008            0.0000
H13   6.521     -1.399    -1.479    6.521      -1.399     -1.479     -0.0006            0.0001             0.0001             0.0000
H14   7.356     1.570     -0.228    7.356      1.570      -0.228     0.0001             -0.0001            0.0000             0.0000
H15   5.639     1.383     -3.115    5.639      1.383      -3.115     0.0000             -0.0002            0.0004             0.0000
H16   1.325     1.560     -2.799    1.325      1.560      -2.799     0.0061             -0.0011            -0.0031            0.0000
H17   -0.886    2.479     1.915     -0.886     2.479      1.915      -0.0103            -0.0358            -0.0417            0.0000
H18   -6.016    -2.422    1.487     -6.016     -2.422     1.487      0.0006             -0.0001            0.0002             0.0000
H19   -5.265    0.282     3.346     -5.265     0.282      3.346      0.0007             0.0003             0.0000             0.0000
H20   -1.165    -1.728    3.378     -1.165     -1.728     3.378      0.0034             0.0054             -0.0021            0.0000

Sum of the work: 0.0303 hartree. Energy above the relaxed shape: 0.0354 hartree

# CC(C)(C)[C@H]1CO[C@@H](P(=O)(O)O)C1

atom  x (bohr)  y (bohr)  z (bohr)  x0 (bohr)  y0 (bohr)  z0 (bohr)  Fx (hartree/bohr)  Fy (hartree/bohr)  Fz (hartree/bohr)  work (hartree)
C1    -1.121    -4.857    -2.356    -1.091     -4.854     -2.418     0.0351             0.0207             -0.0478            0.0020
C2    -1.305    -2.949    -0.279    -1.317     -2.960     -0.246     0.0060             -0.0257            0.0358             0.0007
C3    -3.701    -1.548    -0.523    -3.756     -1.448     -0.577     -0.0179            0.0655             -0.0248            0.0044
C4    -1.467    -4.487    2.223     -1.433     -4.412     2.248      0.0100             0.0397             0.0067             0.0017
C5    1.034     -1.268    -0.198    1.057      -1.283     -0.230     0.0236             -0.0128            -0.0137            0.0006
C6    1.390     0.355     -2.571    1.460      0.381      -2.542     0.0332             -0.0012            0.0125             0.0013
O7    3.314     2.208     -1.823    3.338      2.171      -1.776     -0.0154            -0.0071            0.0104             0.0002
C8    2.821     2.798     0.844     2.834      2.795      0.820      -0.0084            -0.0117            -0.0177            0.0002
P9    1.154     5.724     0.734     1.189      5.789      0.690      0.0415             0.0294             -0.0016            0.0017
O10   -1.406    5.585     -0.155    -1.423     5.584      -0.193     -0.0336            -0.0065            -0.0080            0.0004
O11   1.507     7.038     3.418     1.489      7.016      3.407      -0.0343            0.0041             0.0092             0.0002
O12   3.019     7.469     -0.903    3.039      7.511      -0.911     -0.0077            -0.0023            0.0135             -0.0002
C13   1.207     0.649     1.939     1.232      0.648      1.936      0.0183             -0.0053            0.0013             0.0002
H14   0.659     -5.935    -2.310    0.637      -5.965     -2.253     -0.0050            0.0025             0.0049             0.0002
H15   -1.045    -3.824    -4.254    -1.072     -3.900     -4.246     -0.0055            -0.0155            0.0214             0.0007
H16   -2.633    -6.161    -2.392    -2.690     -6.153     -2.404     -0.0189            -0.0117            0.0008             0.0005
H17   -5.339    -2.677    -0.382    -5.370     -2.725     -0.445     -0.0159            -0.0210            0.0019             0.0007
H18   -4.037    0.025     0.852     -3.984     0.002      0.866      0.0097             -0.0137            -0.0067            0.0004
H19   -3.873    -0.566    -2.427    -3.845     -0.520     -2.411     0.0031             -0.0121            0.0199             -0.0001
H20   -3.015    -5.777    2.206     -3.008     -5.739     2.232      -0.0098            -0.0102            -0.0008            -0.0002
H21   0.297     -5.424    2.565     0.302      -5.484     2.557      0.0084             -0.0110            0.0012             0.0003
H22   -1.717    -3.131    3.810     -1.697     -3.137     3.846      -0.0019            -0.0101            -0.0070            -0.0001
H23   2.783     -2.517    -0.040    2.694      -2.540     -0.092     -0.0218            0.0119             -0.0040            0.0009
H24   -0.305    1.313     -3.117    -0.272     1.372      -3.071     -0.0106            0.0060             -0.0047            -0.0001
H25   2.262     -0.683    -4.128    2.218      -0.617     -4.170     -0.0061            0.0025             0.0005             0.0002
H26   4.612     3.040     1.749     4.647      3.031      1.764      0.0112             0.0004             0.0057             0.0002
H27   -0.210    7.550     4.025     -0.127     7.569      4.031      0.0311             -0.0081            -0.0091            0.0012
H28   3.419     6.677     -2.475    3.472      6.684      -2.474     0.0013             -0.0047            -0.0066            0.0000
H29   -0.640    1.338     2.377     -0.640     1.333      2.447      -0.0116            0.0035             0.0089             0.0003
H30   2.151     -0.189    3.586     2.111      -0.148     3.615      -0.0082            0.0048             -0.0022            0.0002

Sum of the work: 0.0190 hartree. Energy above the relaxed shape: 0.0191 hartree

# N#CC(O)(C#N)CF

atom  x (bohr)  y (bohr)  z (bohr)  x0 (bohr)  y0 (bohr)  z0 (bohr)  Fx (hartree/bohr)  Fy (hartree/bohr)  Fz (hartree/bohr)  work (hartree)
N1    2.469     3.352     -3.077    2.515      3.228      -3.043     -0.0303            -0.0464            0.0595             0.0032
C2    1.559     2.094     -1.431    1.532      2.064      -1.477     0.0219             0.0507             -0.0562            0.0002
C3    0.249     0.519     0.515     0.299      0.479      0.479      0.0009             0.0029             -0.0223            0.0004
O4    1.917     -0.488    2.163     2.057      -0.393     2.254      0.0196             0.0056             0.0523             0.0040
C5    -1.720    1.991     1.893     -1.606     1.996      1.832      0.0539             -0.0312            -0.0324            0.0040
N6    -3.271    3.236     2.675     -3.201     3.104      2.827      -0.0430            0.0311             0.0243             -0.0017
C7    -1.032    -1.666    -0.717    -1.069     -1.735     -0.795     -0.0465            -0.0352            -0.0465            0.0039
F8    0.682     -3.374    -1.798    0.762      -3.256     -1.843     0.0017             0.0187             0.0093             0.0010
H9    3.211     -1.496    1.429     3.122      -1.604     1.409      0.0015             -0.0040            -0.0137            0.0003
H10   -2.430    -1.226    -2.293    -2.333     -1.077     -2.276     0.0196             0.0039             0.0219             0.0014
H11   -2.044    -2.751    0.708     -2.082     -2.805     0.637      0.0008             0.0040             0.0039             -0.0003

Sum of the work: 0.0164 hartree. Energy above the relaxed shape: 0.0169 hartree

# CC(=O)CCC(=O)/N=C/CO

atom  x (bohr)  y (bohr)  z (bohr)  x0 (bohr)  y0 (bohr)  z0 (bohr)  Fx (hartree/bohr)  Fy (hartree/bohr)  Fz (hartree/bohr)  work (hartree)
C1    4.109     0.899     -5.205    4.144      1.062      -5.115     -0.0032            0.1045             0.0555             0.0110
C2    2.543     0.107     -2.868    2.559      0.096      -2.966     -0.0280            -0.0549            -0.1733            0.0086
O3    3.075     0.725     -0.903    2.906      0.771      -0.801     0.0278             0.0433             0.1534             0.0065
C4    0.334     -1.695    -3.630    0.458      -1.729     -3.625     0.0614             -0.0250            0.0319             0.0043
C5    -1.188    -2.371    -1.315    -1.079     -2.425     -1.311     0.0592             -0.0255            0.0308             0.0040
C6    -2.334    -0.140    -0.135    -2.278     -0.089     -0.192     -0.0373            0.0953             -0.0742            0.0035
O7    -3.127    1.815     -1.415    -3.034     1.653      -1.456     0.0325             -0.0777            0.0434             0.0069
N8    -2.605    -0.214    2.379     -2.589     -0.175     2.449      0.0296             0.0292             0.0726             0.0033
C9    -1.249    1.378     3.742     -1.348     1.383      3.783      -0.0503            -0.0524            0.0076             0.0025
C10   -1.510    1.429     6.650     -1.684     1.397      6.584      -0.1182            -0.0163            -0.0579            0.0125
O11   -3.731    -0.366    7.388     -3.446     -0.394     7.411      0.0545             0.0386             0.0105             0.0073
H12   4.842     -0.484    -6.296    4.749      -0.483     -6.334     0.0146             -0.0474            -0.0378            0.0000
H13   2.885     2.325     -6.256    2.998      2.335      -6.261     0.0153             -0.0235            0.0050             0.0007
H14   5.806     2.139     -4.442    5.770      2.079      -4.387     -0.0334            -0.0268            -0.0147            0.0010
H15   -0.712    -0.782    -4.986    -0.731     -0.842     -5.057     -0.0267            0.0188             -0.0341            0.0009
H16   1.464     -3.331    -4.546    1.295      -3.402     -4.496     -0.0270            0.0195             0.0155             0.0020
H17   -2.541    -3.762    -1.709    -2.597     -3.729     -1.811     -0.0249            -0.0187            -0.0058            0.0007
H18   0.142     -3.332    0.254     0.086      -3.337     0.115      -0.0279            0.0220             -0.0356            0.0032
H19   -0.090    2.681     2.812     -0.012     2.713      2.953      0.0222             0.0193             -0.0115            0.0004
H20   0.134     1.085     7.558     0.157      1.055      7.463      0.0492             -0.0180            0.0320             -0.0007
H21   -2.320    3.270     7.109     -2.273     3.301      7.144      0.0087             0.0009             0.0028             0.0003
H22   -4.143    -1.303    5.916     -4.047     -1.243     5.913      0.0018             -0.0052            -0.0161            0.0000

Sum of the work: 0.0788 hartree. Energy above the relaxed shape: 0.0813 hartree